# Geometry and vibrations (computed, gas phase, Å, at the energy minimum)

## CP(C)[C@@H](CO)OP(=O)(O)O, C4H12O5P2

Vibrational wavenumbers, cm⁻¹: 52, 64, 96, 127, 151, 179, 189, 199, 205, 215, 238, 250, 312, 324, 364, 392, 423, 462, 486, 502, 537, 635, 691, 733, 790, 819, 840, 888, 908, 925, 963, 973, 982, 1034, 1061, 1078, 1112, 1141, 1207, 1283, 1306, 1316, 1331, 1366, 1389, 1444, 1466, 1473, 1479, 1485, 1508, 3036, 3039, 3040, 3048, 3114, 3127, 3129, 3130, 3135, 3693, 3754, 3865
Zero-point energy: 469.5 kJ/mol
Entropy at 298.15 K (vibrations below 60 cm^-1 counted as 60): 487.3 J/(mol K)
Rotational constants (GHz): 1.271, 0.600, 0.502

23
C4H12O5P2
O -0.4772 -0.6656 3.0864
P -0.5080 1.2528 -1.5331
P -0.0773 -1.3646 1.7356
H 1.7971 -2.1458 1.2847
H -2.7357 1.2494 -0.5746
O 1.3776 -1.8231 2.0980
H -1.5460 1.8391 0.6101
H 0.7105 3.2942 -1.1537
H -1.0899 -0.9525 -0.7550
H 1.8873 -0.5264 -1.2693
H 1.8224 1.9500 -1.3700
H 0.4324 -2.8232 -0.5420
H -2.0926 2.8835 -0.7201
C -1.8450 1.8613 -0.4372
H -1.4023 -0.8240 3.2899
C 0.9698 -1.1104 -1.3207
O 0.0959 -0.1509 0.7281
C 0.8911 2.2519 -0.8930
C -0.1763 -0.3559 -0.6725
H 0.7258 -1.2855 -2.3705
H 0.9893 2.1624 0.1877
O 1.2576 -2.3349 -0.6533
O -1.0064 -2.3820 1.2443

## CS(=O)(=O)[C@@H](CO)OP(=O)(O)O, C3H9O7PS

Vibrational wavenumbers, cm⁻¹: 56, 72, 124, 135, 183, 199, 218, 230, 235, 241, 288, 322, 333, 352, 384, 416, 470, 492, 506, 535, 548, 570, 594, 651, 778, 851, 929, 973, 989, 991, 1005, 1030, 1096, 1105, 1127, 1147, 1168, 1218, 1306, 1334, 1346, 1350, 1360, 1409, 1434, 1456, 1476, 1508, 3052, 3053, 3091, 3122, 3167, 3172, 3665, 3792, 3856
Zero-point energy: 397.8 kJ/mol
Entropy at 298.15 K (vibrations below 60 cm^-1 counted as 60): 472.4 J/(mol K)
Rotational constants (GHz): 1.228, 0.563, 0.473

21
C3H9O7PS
O 1.4753 -0.0866 1.3532
O -2.0387 -2.2533 -0.2619
H -2.8327 -0.4102 -0.0032
H -0.6465 -0.2522 -1.2207
C -0.7326 -0.2263 -0.1341
C -1.9689 -0.9816 0.3307
H -0.8604 3.9661 0.3484
O 1.0372 2.6155 1.0532
H 1.2489 -2.0293 -1.5560
H -1.9848 -1.0286 1.4212
O -0.6756 3.4660 -0.4507
H 1.4437 1.8251 1.4470
P 0.2084 2.1962 -0.2090
H -1.3954 -2.8058 0.1937
C 1.7746 -1.3276 -0.9137
O 0.4152 -2.3059 1.0847
O 0.9104 1.7190 -1.3893
O -0.8134 1.0919 0.3470
H 2.7036 -1.7615 -0.5505
H 1.9404 -0.3711 -1.4044
S 0.7913 -1.0398 0.5144

## C[Si](C)(C)[C@@H](CO)OP(=O)(O)O, C5H15O5PSi

Vibrational wavenumbers, cm⁻¹: 29, 60, 77, 105, 134, 141, 155, 158, 163, 176, 184, 189, 203, 227, 240, 257, 325, 362, 377, 425, 453, 483, 502, 540, 631, 646, 681, 702, 708, 738, 766, 800, 811, 866, 867, 890, 907, 965, 973, 1015, 1033, 1080, 1105, 1144, 1197, 1277, 1290, 1292, 1299, 1327, 1362, 1386, 1445, 1458, 1460, 1461, 1469, 1472, 1478, 1507, 3025, 3028, 3030, 3031, 3032, 3102, 3110, 3111, 3112, 3114, 3119, 3122, 3673, 3743, 3861
Zero-point energy: 560.4 kJ/mol
Entropy at 298.15 K (vibrations below 60 cm^-1 counted as 60): 539.1 J/(mol K)
Rotational constants (GHz): 1.140, 0.463, 0.403

27
C5H15O5PSi
C 2.0229 0.8203 1.4732
C -0.9498 -1.1667 -1.1084
H 1.5041 1.7781 1.5158
H -0.0909 -0.8290 3.3534
H -0.9117 -0.4354 -2.9241
H -0.4289 -2.1189 -1.2417
C 1.7219 -2.1856 0.9045
H -1.7573 -1.3129 -0.3920
H -1.6813 3.7668 -0.7442
O -0.0957 1.7051 -2.8516
C -0.5149 -0.6606 2.3625
H 2.2717 -2.4192 1.8175
H 2.8030 0.8955 0.7149
O -0.6238 1.1455 -0.4302
H -1.0877 0.2665 2.3946
O -2.5182 1.8281 -1.9448
O -1.5877 -0.7756 -2.3239
O -0.8937 3.4896 -1.2185
H 1.0284 -3.0069 0.7197
H 2.5062 0.6523 2.4365
H -1.2067 -1.4784 2.1564
P -0.9646 2.0032 -1.7204
Si 0.8320 -0.5533 1.0786
H 0.8260 -0.0056 -1.3473
C 0.0375 -0.1392 -0.5989
H 2.4412 -2.1604 0.0846
H -2.6820 0.8967 -2.1662

## C[Si](C)(C)[C@@H](O)COP(=O)(O)O, C5H15O5PSi

Vibrational wavenumbers, cm⁻¹: 25, 48, 80, 120, 136, 153, 166, 174, 182, 193, 194, 198, 215, 228, 246, 326, 328, 354, 384, 447, 449, 489, 528, 570, 635, 656, 670, 681, 705, 712, 769, 775, 808, 866, 867, 874, 913, 945, 969, 993, 1063, 1092, 1119, 1149, 1200, 1287, 1290, 1291, 1297, 1307, 1317, 1401, 1422, 1458, 1462, 1463, 1470, 1473, 1480, 1506, 2974, 3026, 3029, 3031, 3054, 3108, 3108, 3112, 3112, 3116, 3120, 3131, 3676, 3740, 3865
Zero-point energy: 561.1 kJ/mol
Entropy at 298.15 K (vibrations below 60 cm^-1 counted as 60): 529.8 J/(mol K)
Rotational constants (GHz): 1.374, 0.429, 0.425

27
C5H15O5PSi
O -3.4536 1.2056 -0.0522
H -2.0474 -1.2175 -0.2673
C 0.6777 -1.8910 0.5630
H 0.0462 -2.4989 -0.0860
H 2.9870 -1.6711 -1.6995
H 0.0927 -1.6055 1.4361
C 2.2002 -0.9450 -1.9083
Si 1.3541 -0.4075 -0.3361
O -1.2977 0.8600 1.2450
O -2.6033 -1.1695 0.5276
H 1.5031 -2.5226 0.8967
C -0.6164 1.6547 0.2615
H 3.4253 -0.0455 0.9565
H 2.0729 0.7858 1.7183
O -3.4344 0.1902 2.3157
H 0.1753 2.1825 0.7898
H 2.8508 1.4785 0.2911
C 2.5302 0.5455 0.7574
H -4.0441 0.9129 2.4830
O -1.0653 0.0299 -1.4929
H 0.4120 1.4948 -1.5690
C -0.0324 0.7968 -0.8450
H 2.6544 -0.1005 -2.4282
H -1.7882 0.6229 -1.7348
P -2.7598 0.3446 0.9043
H -1.3238 2.3819 -0.1405
H 1.4846 -1.4117 -2.5863

## N#C[C@@H](O)COP(=O)(O)O, C3H6NO5P

Vibrational wavenumbers, cm⁻¹: 68, 112, 144, 163, 202, 223, 242, 288, 324, 403, 411, 453, 474, 518, 527, 579, 697, 720, 754, 855, 937, 947, 984, 1026, 1042, 1121, 1135, 1154, 1289, 1304, 1327, 1357, 1407, 1500, 1505, 2280, 3080, 3089, 3149, 3570, 3699, 3859
Zero-point energy: 292.6 kJ/mol
Entropy at 298.15 K (vibrations below 60 cm^-1 counted as 60): 414.7 J/(mol K)
Rotational constants (GHz): 1.926, 1.000, 0.869

16
C3H6NO5P
O 1.1820 1.9858 0.6559
C 0.1242 -1.6862 -0.4505
H -0.3843 -1.4354 1.3793
H 0.1371 -2.5238 -1.1475
N 2.5032 -0.5638 -0.2821
O -0.4106 0.7364 -0.7718
H -0.8571 -0.6853 -2.1053
O -0.2681 -2.1986 0.7841
P -0.2346 1.3149 0.6924
H 1.8867 1.3594 0.4304
C 1.4932 -1.1169 -0.3885
H -1.8115 -0.7937 -0.6061
H -0.8557 3.3324 0.3137
O -0.5088 0.3204 1.7236
C -0.8227 -0.6097 -1.0224
O -1.1730 2.5641 0.7949